# Bonds broken and formed (calculated, isolated molecules, 298.15 K, bond dissociation enthalpies in kcal/mol, ±0.5 kcal/mol)

CCC1CCCC(C2CC2)C1 + methane, C → ethane, CC + CC1CCCC(C2CC2)C1
Broken: C-C in CCC1CCCC(C2CC2)C1 89.1, C-H in methane, C 104.7
Formed: C-C in ethane, CC 90.0, C-H in CC1CCCC(C2CC2)C1 101.7
ΔH = 193.8 - 191.7 = 2.1 kcal/mol